Effects of one substituent, calculated (isolated molecules, 298.15 K, machine-learned potential, ±0.02 eV):

**Bond dissociation enthalpy**

substituent,molecule,product,bond dissociation enthalpy (eV)
cyclopropyl,COS(=O)(=O)c1cccc(C2CC2)c1,[CH3] + [O]S(=O)(=O)c1cccc(C2CC2)c1,3.713
methoxycarbonyl,COC(=O)c1cccc(S(=O)(=O)OC)c1,COC(=O)c1cccc(S([O])(=O)=O)c1 + [CH3],3.736
fluoro,COS(=O)(=O)c1cccc(F)c1,[CH3] + [O]S(=O)(=O)c1cccc(F)c1,3.740
cyanomethyl,COS(=O)(=O)c1cccc(CC#N)c1,[CH3] + N#CCc1cccc(S([O])(=O)=O)c1,3.741
dimethylamino,COS(=O)(=O)c1cccc(N(C)C)c1,[CH3] + CN(C)c1cccc(S([O])(=O)=O)c1,3.755
methoxymethyl,COCc1cccc(S(=O)(=O)OC)c1,COCc1cccc(S([O])(=O)=O)c1 + [CH3],3.759
ethyl,CCc1cccc(S(=O)(=O)OC)c1,CCc1cccc(S([O])(=O)=O)c1 + [CH3],3.759
isopropyl,COS(=O)(=O)c1cccc(C(C)C)c1,[CH3] + CC(C)c1cccc(S([O])(=O)=O)c1,3.759
trimethylsilyl,COS(=O)(=O)c1cccc([Si](C)(C)C)c1,[CH3] + C[Si](C)(C)c1cccc(S([O])(=O)=O)c1,3.760
aminomethyl,COS(=O)(=O)c1cccc(CN)c1,[CH3] + NCc1cccc(S([O])(=O)=O)c1,3.760
methyl,COS(=O)(=O)c1cccc(C)c1,[CH3] + Cc1cccc(S([O])(=O)=O)c1,3.760
phenoxy,COS(=O)(=O)c1cccc(Oc2ccccc2)c1,[CH3] + [O]S(=O)(=O)c1cccc(Oc2ccccc2)c1,3.761
4-aminophenyl,COS(=O)(=O)c1cccc(-c2ccc(N)cc2)c1,[CH3] + Nc1ccc(-c2cccc(S([O])(=O)=O)c2)cc1,3.762
amino,COS(=O)(=O)c1cccc(N)c1,[CH3] + Nc1cccc(S([O])(=O)=O)c1,3.763
hydroxymethyl,COS(=O)(=O)c1cccc(CO)c1,[CH3] + [O]S(=O)(=O)c1cccc(CO)c1,3.763
cyano,COS(=O)(=O)c1cccc(C#N)c1,[CH3] + N#Cc1cccc(S([O])(=O)=O)c1,3.763
isopropenyl,C=C(C)c1cccc(S(=O)(=O)OC)c1,C=C(C)c1cccc(S([O])(=O)=O)c1 + [CH3],3.764
4-methylphenyl,COS(=O)(=O)c1cccc(-c2ccc(C)cc2)c1,[CH3] + Cc1ccc(-c2cccc(S([O])(=O)=O)c2)cc1,3.765
H,COS(=O)(=O)c1ccccc1,[CH3] + [O]S(=O)(=O)c1ccccc1,3.765
hydroxy,COS(=O)(=O)c1cccc(O)c1,[CH3] + [O]S(=O)(=O)c1cccc(O)c1,3.766
vinyl,C=Cc1cccc(S(=O)(=O)OC)c1,C=Cc1cccc(S([O])(=O)=O)c1 + [CH3],3.766
propargyl,C#CCc1cccc(S(=O)(=O)OC)c1,C#CCc1cccc(S([O])(=O)=O)c1 + [CH3],3.766
methoxy,COc1cccc(S(=O)(=O)OC)c1,COc1cccc(S([O])(=O)=O)c1 + [CH3],3.767
dimethylphosphino,COS(=O)(=O)c1cccc(P(C)C)c1,[CH3] + CP(C)c1cccc(S([O])(=O)=O)c1,3.768
fluoromethyl,COS(=O)(=O)c1cccc(CF)c1,[CH3] + [O]S(=O)(=O)c1cccc(CF)c1,3.768
dihydroxyboryl,COS(=O)(=O)c1cccc(B(O)O)c1,[CH3] + [O]S(=O)(=O)c1cccc(B(O)O)c1,3.770
methylsulfinyl,COS(=O)(=O)c1cccc(S(C)=O)c1,[CH3] + CS(=O)c1cccc(S([O])(=O)=O)c1,3.771
oxiranyl,COS(=O)(=O)c1cccc(C2CO2)c1,[CH3] + [O]S(=O)(=O)c1cccc(C2CO2)c1,3.771
silyl,COS(=O)(=O)c1cccc([SiH3])c1,[CH3] + [O]S(=O)(=O)c1cccc([SiH3])c1,3.773
2-oxopropyl,COS(=O)(=O)c1cccc(CC(C)=O)c1,[CH3] + CC(=O)Cc1cccc(S([O])(=O)=O)c1,3.775
benzyl,COS(=O)(=O)c1cccc(Cc2ccccc2)c1,[CH3] + [O]S(=O)(=O)c1cccc(Cc2ccccc2)c1,3.778
acetyl,COS(=O)(=O)c1cccc(C(C)=O)c1,[CH3] + CC(=O)c1cccc(S([O])(=O)=O)c1,3.780
formyl,COS(=O)(=O)c1cccc(C=O)c1,[CH3] + [O]S(=O)(=O)c1cccc(C=O)c1,3.784
carbamoyl,COS(=O)(=O)c1cccc(C(N)=O)c1,[CH3] + NC(=O)c1cccc(S([O])(=O)=O)c1,3.790
chloromethyl,COS(=O)(=O)c1cccc(CCl)c1,[CH3] + [O]S(=O)(=O)c1cccc(CCl)c1,3.790
trifluoromethyl,COS(=O)(=O)c1cccc(C(F)(F)F)c1,[CH3] + [O]S(=O)(=O)c1cccc(C(F)(F)F)c1,3.793
difluoromethyl,COS(=O)(=O)c1cccc(C(F)F)c1,[CH3] + [O]S(=O)(=O)c1cccc(C(F)F)c1,3.795
acetoxy,COS(=O)(=O)c1cccc(OC(C)=O)c1,[CH3] + CC(=O)Oc1cccc(S([O])(=O)=O)c1,3.817
methylsulfonyl,COS(=O)(=O)c1cccc(S(C)(=O)=O)c1,[CH3] + CS(=O)(=O)c1cccc(S([O])(=O)=O)c1,3.821
carboxymethyl,COS(=O)(=O)c1cccc(CC(=O)O)c1,[CH3] + [O]S(=O)(=O)c1cccc(CC(=O)O)c1,3.822

substituent,molecule,product,bond dissociation enthalpy (eV)
bromo,CSC(C)CCBr,C[CH]SC + [CH2]CBr,3.494
tert-butyl,CSC(C)CCC(C)(C)C,C[CH]SC + [CH2]CC(C)(C)C,3.516
H,CCC(C)SC,[CH2]C + C[CH]SC,3.523
methyl,CCCC(C)SC,[CH2]CC + C[CH]SC,3.530
methylthio,CSCCC(C)SC,[CH2]CSC + C[CH]SC,3.534
ethyl,CCCCC(C)SC,[CH2]CCC + C[CH]SC,3.538
isopropyl,CSC(C)CCC(C)C,C[CH]SC + [CH2]CC(C)C,3.541
aminomethyl,CSC(C)CCCN,C[CH]SC + [CH2]CCN,3.549
mercapto,CSC(C)CCS,C[CH]SC + [CH2]CS,3.549
cyclopropyl,CSC(C)CCC1CC1,C[CH]SC + [CH2]CC1CC1,3.552
dimethylamino,CSC(C)CCN(C)C,C[CH]SC + [CH2]CN(C)C,3.557
methylsulfonyl,CSC(C)CCS(C)(=O)=O,C[CH]SC + [CH2]CS(C)(=O)=O,3.558
chloro,CSC(C)CCCl,C[CH]SC + [CH2]CCl,3.570
amino,CSC(C)CCN,C[CH]SC + [CH2]CN,3.577
hydroxymethyl,CSC(C)CCCO,C[CH]SC + [CH2]CCO,3.578
vinyl,C=CCCC(C)SC,[CH2]CC=C + C[CH]SC,3.579
formyl,CSC(C)CCC=O,C[CH]SC + [CH2]CC=O,3.586
carboxy,CSC(C)CCC(=O)O,C[CH]SC + [CH2]CC(=O)O,3.589
benzyl,CSC(C)CCCc1ccccc1,C[CH]SC + [CH2]CCc1ccccc1,3.590
methoxycarbonyl,COC(=O)CCC(C)SC,[CH2]CC(=O)OC + C[CH]SC,3.590
trifluoromethyl,CSC(C)CCC(F)(F)F,C[CH]SC + [CH2]CC(F)(F)F,3.595
acetoxy,CSC(C)CCOC(C)=O,C[CH]SC + [CH2]COC(C)=O,3.598
fluoro,CSC(C)CCF,C[CH]SC + [CH2]CF,3.604
methoxy,COCCC(C)SC,[CH2]COC + C[CH]SC,3.606
ethynyl,C#CCCC(C)SC,C#CC[CH2] + C[CH]SC,3.614
hydroxy,CSC(C)CCO,C[CH]SC + [CH2]CO,3.621
phenyl,CSC(C)CCc1ccccc1,C[CH]SC + [CH2]Cc1ccccc1,3.622
acetyl,CSC(C)CCC(C)=O,C[CH]SC + [CH2]CC(C)=O,3.623
carbamoyl,CSC(C)CCC(N)=O,C[CH]SC + [CH2]CC(N)=O,3.624
acetamido,CSC(C)CCNC(C)=O,C[CH]SC + [CH2]CNC(C)=O,3.634
nitro,CSC(C)CC[N+](=O)[O-],C[CH]SC + [CH2]C[N+](=O)[O-],3.636
cyano,CSC(C)CCC#N,C[CH]SC + [CH2]CC#N,3.644

**Proton affinity**

substituent,molecule,product,proton affinity (eV)
bromo,CCC(Br)C#N,CCC(Br)C#[NH+],8.055
amino,CCC(N)C#N,CCC(N)C#[NH+],8.274
propynyl,CC#CC(C#N)CC,CC#CC(C#[NH+])CC,8.350
2-furyl,CCC(C#N)c1ccco1,CCC(C#[NH+])c1ccco1,8.372
2-thienyl,CCC(C#N)c1cccs1,CCC(C#[NH+])c1cccs1,8.397
allyl,C=CCC(C#N)CC,C=CCC(C#[NH+])CC,8.426
silyl,CCC([SiH3])C#N,CCC([SiH3])C#[NH+],8.468